**Bond dissociation enthalpies, calculated (gas phase, 298.15 K, some bonds left out, ±0.5 kcal/mol)**

NC1(S(N)(=O)=O)CCCCCC1

bond	radicals formed	bond dissociation enthalpy (kcal/mol)
C-N	amino radical, [NH2] + NS(=O)(=O)[C]1CCCCCC1	85.4
C-S	N[C]1CCCCCC1 + N[S](=O)=O	70.0
N-S	NC1([S](=O)=O)CCCCCC1 + amino radical, [NH2]	71.3
N-H	[NH]C1(S(N)(=O)=O)CCCCCC1 + hydrogen atom, [H]	103.3
N-H	[NH]S(=O)(=O)C1(N)CCCCCC1 + hydrogen atom, [H]	105.8
C-H	NC1(S(N)(=O)=O)[CH]CCCCC1 + hydrogen atom, [H]	96.3
C-H	NC1(S(N)(=O)=O)C[CH]CCCC1 + hydrogen atom, [H]	97.6
C-H	NC1(S(N)(=O)=O)CC[CH]CCC1 + hydrogen atom, [H]	96.9

CC(C)COC(=O)C(N)CN

bond	radicals formed	bond dissociation enthalpy (kcal/mol)
C-C	methyl radical, [CH3] + C[CH]COC(=O)C(N)CN	89.2
C-C	isopropyl radical, C[CH]C + [CH2]OC(=O)C(N)CN	88.8
C-O	CC(C)C[O] + NCC(N)[C]=O	99.0
C-C	CC(C)CO[C]=O + N[CH]CN	85.3
C-N	CC(C)COC(=O)[CH]CN + amino radical, [NH2]	82.4
C-C	CC(C)COC(=O)[CH]N + [CH2]N	64.9
C-N	[CH2]C(N)C(=O)OCC(C)C + amino radical, [NH2]	87.4
C-H	[CH2]C(C)COC(=O)C(N)CN + hydrogen atom, [H]	102.5
C-H	C[C](C)COC(=O)C(N)CN + hydrogen atom, [H]	97.1
C-H	CC(C)[CH]OC(=O)C(N)CN + hydrogen atom, [H]	98.6
C-H	CC(C)COC(=O)[C](N)CN + hydrogen atom, [H]	79.4
N-H	CC(C)COC(=O)C([NH])CN + hydrogen atom, [H]	101.3
C-H	CC(C)COC(=O)C(N)[CH]N + hydrogen atom, [H]	91.2
N-H	CC(C)COC(=O)C(N)C[NH] + hydrogen atom, [H]	100.4